Bond strengths of C=C(COC=CF)SC, calculated (isolated molecules, 298.15 K, ±0.5 kcal/mol):

{"bond": "C-C", "radicals_formed": "C=[C]SC + [CH2]OC=CF", "bond_dissociation_enthalpy_kcal_per_mol": 91.3}
{"bond": "C-O", "radicals_formed": "[CH2]C(=C)SC + [O]C=CF", "bond_dissociation_enthalpy_kcal_per_mol": 46.3}
{"bond": "C-O", "radicals_formed": "C=C(C[O])SC + [CH]=CF", "bond_dissociation_enthalpy_kcal_per_mol": 99.6}
{"bond": "C-F", "radicals_formed": "[CH]=COCC(=C)SC + [F] (fluorine atom)", "bond_dissociation_enthalpy_kcal_per_mol": 120.4}
{"bond": "C-S", "radicals_formed": "C=[C]COC=CF + C[S]", "bond_dissociation_enthalpy_kcal_per_mol": 83.6}
{"bond": "C-S", "radicals_formed": "C=C([S])COC=CF + [CH3] (methyl radical)", "bond_dissociation_enthalpy_kcal_per_mol": 67.4}
{"bond": "C-H", "radicals_formed": "[CH]=C(COC=CF)SC + [H] (hydrogen atom)", "bond_dissociation_enthalpy_kcal_per_mol": 111.9}
{"bond": "C-H", "radicals_formed": "C=C([CH]OC=CF)SC + [H] (hydrogen atom)", "bond_dissociation_enthalpy_kcal_per_mol": 85.1}
{"bond": "C-H", "radicals_formed": "C=C(CO[C]=CF)SC + [H] (hydrogen atom)", "bond_dissociation_enthalpy_kcal_per_mol": 110.5}
{"bond": "C-H", "radicals_formed": "C=C(COC=[C]F)SC + [H] (hydrogen atom)", "bond_dissociation_enthalpy_kcal_per_mol": 114.2}
{"bond": "C-H", "radicals_formed": "[CH2]SC(=C)COC=CF + [H] (hydrogen atom)", "bond_dissociation_enthalpy_kcal_per_mol": 94.8}